Calculated forces (eV/Å, ±0.009) and positions (Å), a distorted molecule. Atoms in the order of the SMILES, hydrogens last

# Cc1ccc(/C=C\C=C/C#N)cc1

Energy above the relaxed shape: 9.407 eV

C1: force (1.782, 2.666, -1.362); at (-3.984, -1.213, -0.504)
C2: force (-11.018, 11.806, -9.833); at (-2.395, -1.006, -0.563)
C3: force (6.437, -12.475, 10.063); at (-1.595, -1.557, 0.099)
C4: force (2.534, 6.123, -4.937); at (-0.252, -1.476, 0.098)
C5: force (0.637, -0.181, 2.189); at (0.299, -0.431, -0.777)
C6: force (-12.625, -8.593, -8.753); at (1.884, -0.175, -0.826)
C7: force (7.640, 7.284, 8.490); at (2.497, 0.452, -0.055)
C8: force (-6.269, 5.083, 6.533); at (2.018, 1.182, 1.018)
C9: force (2.679, -5.064, -6.206); at (2.560, 2.133, 1.963)
C10: force (8.749, 3.306, 2.550); at (3.979, 2.191, 1.733)
N11: force (-8.607, -2.239, -1.306); at (5.229, 2.475, 1.862)
C12: force (-4.799, -7.509, 4.959); at (-0.528, 0.508, -1.508)
C13: force (8.241, -8.938, 7.059); at (-1.902, 0.311, -1.472)
H14: force (-0.255, -0.827, -0.986); at (-4.215, -1.473, 0.544)
H15: force (-0.980, 0.519, 1.855); at (-4.102, -1.876, -1.428)
H16: force (1.285, -2.714, -0.001); at (-4.521, -0.130, -0.654)
H17: force (0.372, 3.046, -1.254); at (-1.931, -2.629, 0.713)
H18: force (1.961, -2.358, 1.990); at (0.448, -2.058, 0.508)
H19: force (1.989, -0.682, -1.574); at (2.104, -0.742, -1.659)
H20: force (2.787, 0.101, -0.418); at (3.506, 0.576, -0.168)
H21: force (3.232, -1.181, -1.483); at (0.778, 1.285, 1.300)
H22: force (-1.396, 1.085, 1.644); at (2.131, 2.637, 2.737)
H23: force (3.729, 6.402, -4.466); at (-0.115, 1.186, -1.985)
H24: force (-8.104, 5.340, -4.752); at (-2.635, 0.694, -1.832)